Computed positions (Å), a relaxed molecule. Atoms in no particular order

29
C10H16NOP
C -0.897 -0.794 1.059
C 0.180 0.016 1.723
H 1.348 0.780 -1.635
H 2.379 0.000 1.896
H -1.424 -1.788 -2.567
H -0.717 4.364 2.394
N 0.046 1.434 1.396
C 1.555 -0.455 1.360
H -1.911 -0.592 1.381
C 0.714 -2.032 -0.379
C -0.652 -1.716 0.126
C 1.792 -1.382 0.429
P 1.008 -1.560 -2.175
H 0.868 -3.116 -0.380
H -1.480 -2.266 -0.302
C 0.556 0.218 -2.130
C -0.905 3.661 1.586
C -0.753 2.260 2.125
H -0.236 3.873 0.755
O -1.307 1.898 3.148
H 0.355 1.734 0.488
H -0.460 -2.050 -4.030
H -1.935 3.795 1.260
H 0.042 -0.029 2.804
C -0.512 -2.236 -2.958
H -0.393 0.389 -1.619
H 2.812 -1.673 0.209
H -0.549 -3.316 -2.811
H 0.480 0.582 -3.154

Bonds of each atom but hydrogen, with their lengths:
C1: C2 1.502, H9 1.083, C11 1.334
C2: C1 1.502, N7 1.461, C8 1.498, H24 1.091
N7: C2 1.461, C18 1.361, H21 1.005
C8: C2 1.498, H4 1.083, C12 1.335
C10: C11 1.490, C12 1.496, P13 1.880, H14 1.095
C11: C1 1.334, C10 1.490, H15 1.082
C12: C8 1.335, C10 1.496, H27 1.083
P13: C10 1.880, C16 1.835, C25 1.839
C16: H3 1.090, P13 1.835, H26 1.091, H29 1.089
C17: H6 1.087, C18 1.509, H19 1.088, H23 1.089
C18: N7 1.361, C17 1.509, O20 1.218
O20: C18 1.218
C25: H5 1.089, P13 1.839, H22 1.089, H28 1.091

Double bonds: C1=C11, C8=C12, C18=O20

C10 [C@H]: H14, P13, C11 anticlockwise seen from C12

SMILES: CC(=O)N[C@@H]1C=C[C@H](P(C)C)C=C1

Atoms in the order of the SMILES: C17, C18, O20, N7, C2, C8, C12, C10, P13, C25, C16, C11, C1